Bond lengths and angles, computed (isolated molecules, atoms numbered as in the SMILES, hydrogens last)

**FC(F)(F)c1ccc(C2CCC2)s1**

bond,length (Å)
F1-C2,1.335
C2-F3,1.340
C2-F4,1.340
C2-C5,1.487
C5:C6,1.364
C6:C7,1.420
C7:C8,1.369
C8-C9,1.486
C9-C10,1.550
C10-C11,1.543
C11-C12,1.543
C8:S13,1.725
S13:C5,1.717
C12-C9,1.550

angle,value (degrees)
F1-C2-F3,107.4
F1-C2-F4,107.4
F1-C2-C5,110.9
F3-C2-F4,106.4
F3-C2-C5,112.2
F4-C2-C5,112.3
C2-C5-C6,126.6
C2-C5-S13,121.3
C6-C5-S13,112.1
C5-C6-C7,111.9
C6-C7-C8,113.3
C7-C8-C9,128.1
C7-C8-S13,110.9
C9-C8-S13,121.0

**FC(F)(F)c1cccs1**

bond,length (Å)
F1-C2,1.339
C2-F3,1.339
C2-F4,1.335
C2-C5,1.488
C5:C6,1.366
C6:C7,1.420
C7:C8,1.366
C8:S9,1.709
S9:C5,1.714

angle,value (degrees)
F1-C2-F3,106.5
F1-C2-F4,107.5
F1-C2-C5,112.1
F3-C2-F4,107.5
F3-C2-C5,112.1
F4-C2-C5,110.9
C2-C5-C6,126.6
C2-C5-S9,121.3
C6-C5-S9,112.2
C5-C6-C7,112.0
C6-C7-C8,112.2
C7-C8-S9,112.2
C8-S9-C5,91.3

**FC(F)c1ccc(-c2ccccc2)s1**

bond,length (Å)
F1-C2,1.361
C2-F3,1.360
C2-C4,1.482
C4:C5,1.366
C5:C6,1.417
C6:C7,1.372
C7-C8,1.467
C8:C9,1.398
C9:C10,1.389
C10:C11,1.391
C11:C12,1.391
C12:C13,1.388
C7:S14,1.724
S14:C4,1.716
C13:C8,1.398

angle,value (degrees)
F1-C2-F3,106.1
F1-C2-C4,111.3
F3-C2-C4,111.3
C2-C4-C5,126.1
C2-C4-S14,122.1
C5-C4-S14,111.7
C4-C5-C6,112.5
C5-C6-C7,112.8
C6-C7-C8,128.1
C6-C7-S14,111.1
C8-C7-S14,120.9
C7-C8-C9,121.1
C7-C8-C13,120.0
C9-C8-C13,118.8

**FC(F)c1ccc(Oc2ccccc2)s1**

bond,length (Å)
F1-C2,1.361
C2-F3,1.360
C2-C4,1.482
C4:C5,1.364
C5:C6,1.421
C6:C7,1.362
C7-O8,1.357
O8-C9,1.385
C9:C10,1.388
C10:C11,1.393
C11:C12,1.388
C12:C13,1.393
C13:C14,1.387
C7:S15,1.731
S15:C4,1.721
C14:C9,1.390

angle,value (degrees)
F1-C2-F3,106.1
F1-C2-C4,111.3
F3-C2-C4,111.4
C2-C4-C5,125.8
C2-C4-S15,121.9
C5-C4-S15,112.3
C4-C5-C6,112.9
C5-C6-C7,111.4
C6-C7-O8,126.3
C6-C7-S15,113.0
O8-C7-S15,120.6
C7-O8-C9,118.0
O8-C9-C10,123.3
O8-C9-C14,115.4

**FCc1ccc(C(F)F)s1**

bond,length (Å)
F1-C2,1.390
C2-C3,1.486
C3:C4,1.367
C4:C5,1.419
C5:C6,1.366
C6-C7,1.491
C7-F8,1.359
C7-F9,1.355
C6:S10,1.715
S10:C3,1.719

angle,value (degrees)
F1-C2-C3,110.7
C2-C3-C4,127.3
C2-C3-S10,121.3
C4-C3-S10,111.4
C3-C4-C5,112.9
C4-C5-C6,112.0
C5-C6-C7,127.0
C5-C6-S10,112.1
C7-C6-S10,120.9
C6-C7-F8,110.5
C6-C7-F9,109.5
F8-C7-F9,107.7
C6-S10-C3,91.7